**Conformers of C[Si](C)(COC[C@@]12CCCC[C@@H]1NCC2)c1ccc[nH]1 (computed, isolated molecules, atoms numbered as in the SMILES, hydrogens last, from a machine-learned potential, ±0.004 eV)**

conformer: shape | energy above the lowest (eV)
- 1: C1-Si2-C4-O5 176°; Si2-C4-O5-C6 179°; C4-O5-C6-C7 -171°; O5-C6-C7-C8 -63°; C1-Si2-C16-C17 30°; C6 on C7 equatorial; C15 on C7 axial; N13 on C12 equatorial; hydrogen bond N20-H···O5 2.17 Å | 0.000
- 2: C1-Si2-C4-O5 174°; Si2-C4-O5-C6 172°; C4-O5-C6-C7 -177°; O5-C6-C7-C8 179°; C1-Si2-C16-C17 28°; C6 on C7 axial; C15 on C7 equatorial; N13 on C12 axial; hydrogen bond N20-H···O5 2.19 Å | 0.016
- 3: C1-Si2-C4-O5 84°; Si2-C4-O5-C6 -67°; C4-O5-C6-C7 -165°; O5-C6-C7-C8 -62°; C1-Si2-C16-C17 66°; C6 on C7 equatorial; C15 on C7 axial; N13 on C12 equatorial; hydrogen bond N20-H···O5 2.06 Å | 0.080
- 4: C1-Si2-C4-O5 63°; Si2-C4-O5-C6 -179°; C4-O5-C6-C7 173°; O5-C6-C7-C8 61°; C1-Si2-C16-C17 93°; hydrogen bond N20-H···O5 2.15 Å | 0.102
- 5: C1-Si2-C4-O5 174°; Si2-C4-O5-C6 -179°; C4-O5-C6-C7 -179°; O5-C6-C7-C8 63°; C1-Si2-C16-C17 28°; hydrogen bond N20-H···O5 2.16 Å | 0.140